## Enthalpies of homolysis of Cc1ccc([Si](C)(C)C)c(N(C)c2ncno2)c1 (computed, gas phase, 298.15 K, machine-learned potential, ±3 kJ/mol)

| bond | radicals formed | enthalpy of homolysis (kJ/mol) |
| --- | --- | --- |
| C-C | [CH3] + CN(c1ncno1)c1c[c]ccc1[Si](C)(C)C | 434 |
| C-Si | Cc1cc[c]c(N(C)c2ncno2)c1 + C[Si](C)C | 438 |
| C-Si | Cc1ccc([Si](C)C)c(N(C)c2ncno2)c1 + [CH3] | 382 |
| C-N | Cc1c[c]c([Si](C)(C)C)cc1 + C[N]c1ncno1 | 384 |
| C-N | Cc1ccc([Si](C)(C)C)c([N]c2ncno2)c1 + [CH3] | 291 |
| C-N | C[N]c1cc(C)ccc1[Si](C)(C)C + [c]1ncno1 | 417 |
| C-H | [CH2]c1ccc([Si](C)(C)C)c(N(C)c2ncno2)c1 + [H] | 375 |
| C-H | Cc1[c]cc([Si](C)(C)C)c(N(C)c2ncno2)c1 + [H] | 471 |
| C-H | Cc1c[c]c([Si](C)(C)C)c(N(C)c2ncno2)c1 + [H] | 464 |
| C-H | [CH2][Si](C)(C)c1ccc(C)cc1N(C)c1ncno1 + [H] | 422 |
| C-H | [CH2]N(c1ncno1)c1cc(C)ccc1[Si](C)(C)C + [H] | 394 |
| C-H | Cc1ccc([Si](C)(C)C)c(N(C)c2n[c]no2)c1 + [H] | 491 |
| C-H | Cc1[c]c(N(C)c2ncno2)c([Si](C)(C)C)cc1 + [H] | 473 |